Computed vibrations (gas phase, harmonic):

**COC(=O)[C@@H](Cc1ccc(C(F)(F)F)cc1)N=O, C11H10F3NO3**

Vibrational wavenumbers, cm⁻¹: 8, 20, 33, 49, 58, 78, 114, 137, 157, 176, 183, 214, 233, 295, 318, 354, 359, 391, 411, 419, 463, 527, 584, 601, 611, 645, 653, 704, 722, 754, 777, 840, 845, 856, 865, 895, 977, 992, 996, 1011, 1039, 1091, 1114, 1136, 1176, 1185, 1186, 1203, 1207, 1212, 1220, 1236, 1267, 1336, 1347, 1352, 1359, 1394, 1450, 1478, 1484, 1498, 1506, 1560, 1603, 1629, 1669, 1795, 3071, 3072, 3081, 3128, 3157, 3174, 3190, 3195, 3211, 3212
Zero-point energy: 126.6 kcal/mol
Entropy at 298.15 K (vibrations below 60 cm^-1 counted as 60): 561.3 J/(mol K)
Rotational constants (GHz): 0.813, 0.191, 0.172

**COC(=O)C[C@@H](CC(=O)O)N=O, C6H9NO5**

Vibrational wavenumbers, cm⁻¹: 30, 44, 53, 68, 76, 146, 154, 157, 179, 254, 275, 344, 350, 402, 513, 519, 581, 622, 654, 659, 714, 844, 876, 912, 933, 1024, 1033, 1087, 1133, 1165, 1186, 1203, 1217, 1232, 1256, 1301, 1310, 1374, 1401, 1436, 1459, 1469, 1482, 1498, 1508, 1600, 1794, 1820, 3056, 3066, 3069, 3099, 3111, 3123, 3152, 3186, 3772
Zero-point energy: 100.0 kcal/mol
Entropy at 298.15 K (vibrations below 60 cm^-1 counted as 60): 484.0 J/(mol K)
Rotational constants (GHz): 1.475, 0.492, 0.398

**COC(=O)C[C@@H](N=O)Oc1ccccc1, C10H11NO4**

Vibrational wavenumbers, cm⁻¹: 28, 38, 52, 64, 92, 133, 151, 170, 175, 227, 278, 313, 340, 359, 420, 430, 476, 513, 604, 622, 623, 701, 708, 749, 788, 823, 842, 851, 926, 929, 946, 988, 1004, 1019, 1031, 1045, 1090, 1096, 1166, 1171, 1186, 1187, 1191, 1221, 1256, 1260, 1279, 1318, 1350, 1380, 1416, 1459, 1482, 1489, 1498, 1508, 1530, 1615, 1640, 1647, 1792, 3057, 3069, 3072, 3131, 3154, 3183, 3186, 3190, 3198, 3209, 3218
Zero-point energy: 126.3 kcal/mol
Entropy at 298.15 K (vibrations below 60 cm^-1 counted as 60): 504.8 J/(mol K)
Rotational constants (GHz): 0.978, 0.364, 0.289

**COC(=O)C[C@@H](N=O)[S@@](C)=O, C5H9NO4S**

Vibrational wavenumbers, cm⁻¹: 34, 52, 60, 87, 107, 150, 173, 185, 204, 245, 258, 297, 341, 360, 445, 455, 578, 633, 691, 723, 759, 819, 920, 953, 966, 999, 1034, 1097, 1125, 1142, 1186, 1208, 1223, 1265, 1316, 1337, 1405, 1453, 1457, 1470, 1482, 1498, 1508, 1591, 1792, 3054, 3066, 3069, 3097, 3139, 3153, 3155, 3179, 3186
Zero-point energy: 93.2 kcal/mol
Entropy at 298.15 K (vibrations below 60 cm^-1 counted as 60): 476.3 J/(mol K)
Rotational constants (GHz): 2.237, 0.496, 0.477